**Conformers (computed, isolated molecules, atoms numbered as in the SMILES, hydrogens last, from a machine-learned potential, ±0.1 kcal/mol)**

C=C[C@@]1(C(=O)N[C@@H]2CO[C@@](C#N)(B(O)O)C2)NCCC[C@H]1C

conformer  shape                                                                                                                                                                                       relative energy (kcal/mol)
1          C1-C2-C3-C4 44°; C2-C3-C4-O5 -92°; C3-C4-N6-C7 -167°; C4-N6-C7-C8 -167°; O9-C10-B13-O14 -175°; C2 on C3 axial; C4 on C3 equatorial; C22 on C21 equatorial; hydrogen bond O15-H···O9 2.16 Å  0.00
2          C1-C2-C3-C4 66°; C2-C3-C4-O5 172°; C3-C4-N6-C7 -180°; C4-N6-C7-C8 -170°; O9-C10-B13-O14 -163°; C2 on C3 axial; C4 on C3 equatorial; C22 on C21 equatorial; hydrogen bond O15-H···O9 2.19 Å  0.73
3          C1-C2-C3-C4 -104°; C2-C3-C4-O5 2°; C3-C4-N6-C7 -167°; C4-N6-C7-C8 -169°; O9-C10-B13-O14 -174°; C2 on C3 axial; C4 on C3 equatorial; C22 on C21 equatorial; hydrogen bond O15-H···O9 2.17 Å  1.93
4          C1-C2-C3-C4 2°; C2-C3-C4-O5 -51°; C3-C4-N6-C7 -172°; C4-N6-C7-C8 -178°; O9-C10-B13-O14 -165°; hydrogen bond N6-H···N17 1.99 Å; hydrogen bond O15-H···O9 2.17 Å                              3.37
5          C1-C2-C3-C4 32°; C2-C3-C4-O5 88°; C3-C4-N6-C7 171°; C4-N6-C7-C8 -71°; O9-C10-B13-O14 -102°; C2 on C3 equatorial; C4 on C3 axial; C22 on C21 axial                                           5.22

C=C[C@@]1(C(=O)N[C@@H]2CO[C@](C#N)(B(O)O)C2)NCCC[C@@H]1C

conformer  shape                                                                                                                                                                                       relative energy (kcal/mol)
1          C1-C2-C3-C4 -113°; C2-C3-C4-O5 -91°; C3-C4-N6-C7 -171°; C4-N6-C7-C8 -70°; O9-C10-B13-O14 178°; C2 on C3 equatorial; C4 on C3 axial; C22 on C21 equatorial; hydrogen bond O15-H···O9 2.15 Å  0.00
2          C1-C2-C3-C4 15°; C2-C3-C4-O5 -90°; C3-C4-N6-C7 -173°; C4-N6-C7-C8 -72°; O9-C10-B13-O14 -4°; C2 on C3 equatorial; C4 on C3 axial; C22 on C21 equatorial; hydrogen bond O14-H···O9 2.15 Å     0.15
3          C1-C2-C3-C4 103°; C2-C3-C4-O5 143°; C3-C4-N6-C7 -176°; C4-N6-C7-C8 -69°; O9-C10-B13-O14 179°; C2 on C3 axial; C4 on C3 equatorial; C22 on C21 axial; hydrogen bond O15-H···O9 2.15 Å        1.21
4          C1-C2-C3-C4 -93°; C2-C3-C4-O5 147°; C3-C4-N6-C7 -179°; C4-N6-C7-C8 -177°; O9-C10-B13-O14 -17°; C2 on C3 axial; C4 on C3 equatorial; C22 on C21 axial; hydrogen bond O14-H···O9 2.16 Å       2.82
5          C1-C2-C3-C4 -96°; C2-C3-C4-O5 145°; C3-C4-N6-C7 178°; C4-N6-C7-C8 -78°; O9-C10-B13-O14 99°; C2 on C3 axial; C4 on C3 equatorial; C22 on C21 axial; hydrogen bond N6-H···O15 2.20 Å          6.32